Bond dissociation enthalpies (calculated, gas phase, 298.15 K, ±0.5 kcal/mol):

C=CC1CC(F)CO1

bond	radicals formed	bond dissociation enthalpy (kcal/mol)
C-H	C=C[C]1CC(F)CO1 + [H]	79.2
C-H	C=CC1CC(F)[CH]O1 + [H]	92.3
C-C	[CH]=C + FC1C[CH]OC1	96.8
C-H	C=CC1[CH]C(F)CO1 + [H]	100.1
C-H	C=CC1C[C](F)CO1 + [H]	101.0
C-H	C=[C]C1CC(F)CO1 + [H]	109.7
C-H	[CH]=CC1CC(F)CO1 + [H]	111.6
C-F	C=CC1C[CH]CO1 + [F]	113.1

C=CC1CC(S)CO1

bond	radicals formed	bond dissociation enthalpy (kcal/mol)
C-S	C=CC1C[CH]CO1 + [SH]	72.7
C-H	C=C[C]1CC(S)CO1 + [H]	78.2
S-H	C=CC1CC([S])CO1 + [H]	87.7
C-H	C=CC1CC(S)[CH]O1 + [H]	92.1
C-H	C=CC1C[C](S)CO1 + [H]	93.0
C-C	[CH]=C + SC1C[CH]OC1	95.8
C-H	C=CC1[CH]C(S)CO1 + [H]	97.6
C-H	C=[C]C1CC(S)CO1 + [H]	108.9
C-H	[CH]=CC1CC(S)CO1 + [H]	111.7

C=CC1CC(SC)CO1

bond	radicals formed	bond dissociation enthalpy (kcal/mol)
C-S	C=CC1C[CH]CO1 + C[S]	71.0
C-S	C=CC1CC([S])CO1 + [CH3]	74.2
C-H	C=C[C]1CC(SC)CO1 + [H]	79.1
C-H	C=CC1CC(SC)[CH]O1 + [H]	92.0
C-H	C=CC1C[C](SC)CO1 + [H]	92.2
C-H	[CH2]SC1COC(C=C)C1 + [H]	93.7
C-C	[CH]=C + CSC1C[CH]OC1	96.4
C-H	C=CC1[CH]C(SC)CO1 + [H]	97.6
C-H	C=[C]C1CC(SC)CO1 + [H]	109.4
C-H	[CH]=CC1CC(SC)CO1 + [H]	111.5